Calculated conformers (gas phase, atoms numbered as in the SMILES, hydrogens last, ±0.4 kJ/mol)

CN(C)CB[C@@H]1CO1

conformer  shape                                                   relative energy (kJ/mol)
1          C1-N2-C4-B5 -172°; N2-C4-B5-C6 -169°; C4-B5-C6-C7 61°   0.00
2          C1-N2-C4-B5 -73°; N2-C4-B5-C6 -17°; C4-B5-C6-C7 -128°   0.47
3          C1-N2-C4-B5 -66°; N2-C4-B5-C6 -169°; C4-B5-C6-C7 62°    1.21
4          C1-N2-C4-B5 -172°; N2-C4-B5-C6 174°; C4-B5-C6-C7 -131°  3.67
5          C1-N2-C4-B5 -63°; N2-C4-B5-C6 -170°; C4-B5-C6-C7 61°    9.18

CC(C)NN[C@@H]1C[C@H](C)[C@H](C(N)=O)C1

conformer  shape                                                                                                                            relative energy (kJ/mol)
1          C1-C2-N4-N5 164°; C2-N4-N5-C6 160°; N4-N5-C6-C7 -67°; C8-C10-C11-N12 -84°; C10-C11-N12-H32 178°                                  0.00
2          C1-C2-N4-N5 -56°; C2-N4-N5-C6 -144°; N4-N5-C6-C7 73°; C8-C10-C11-N12 -82°; C10-C11-N12-H32 -4°                                   5.56
3          C1-C2-N4-N5 -72°; C2-N4-N5-C6 -88°; N4-N5-C6-C7 -59°; C8-C10-C11-N12 104°; C10-C11-N12-H32 1°; hydrogen bond N5-H···O13 2.26 Å   7.25
4          C1-C2-N4-N5 55°; C2-N4-N5-C6 -178°; N4-N5-C6-C7 -165°; C8-C10-C11-N12 -86°; C10-C11-N12-H32 1°                                   10.16
5          C1-C2-N4-N5 -69°; C2-N4-N5-C6 -104°; N4-N5-C6-C7 -57°; C8-C10-C11-N12 102°; C10-C11-N12-H32 0°; hydrogen bond N5-H···O13 2.28 Å  15.08

CC(C)NN[C@H]1C[C@@H](C)[C@H](C(N)=O)C1

conformer  shape                                                                                            relative energy (kJ/mol)
1          C1-C2-N4-N5 -70°; C2-N4-N5-C6 157°; N4-N5-C6-C7 173°; C8-C10-C11-N12 136°; C10-C11-N12-H32 172°  0.00
2          C1-C2-N4-N5 -71°; C2-N4-N5-C6 156°; N4-N5-C6-C7 -69°; C8-C10-C11-N12 113°; C10-C11-N12-H32 -6°   4.60
3          C1-C2-N4-N5 72°; C2-N4-N5-C6 90°; N4-N5-C6-C7 62°; C8-C10-C11-N12 112°; C10-C11-N12-H32 4°       8.28
4          C1-C2-N4-N5 -72°; C2-N4-N5-C6 147°; N4-N5-C6-C7 -67°; C8-C10-C11-N12 89°; C10-C11-N12-H32 14°    8.46